# Isomers (calculated, isolated molecules, 298.15 K, from a machine-learned potential, ±0.013 eV)

## C11H10N2O4

isomer: relative enthalpy (eV)
- C=C/C=N\OC(=O)Cc1ccc([N+](=O)[O-])cc1: 0.032
- C=C/C=N/OC(=O)Cc1ccc([N+](=O)[O-])cc1: 0.000

## C5H4O4

- C#COC(=O)CC(=O)O: 2.011
- O=C(O)C1=C[C@@H]1C(=O)O: 1.681
- C#CC(C(=O)O)C(=O)O: 1.223
- C=CC(=O)C(=O)C(=O)O: 1.176
- O=C(O)C=C=CC(=O)O: 0.848
- COC1=CC(=O)OC1=O: 0.582
- O=C1C=C(CO)C(=O)O1: 0.327
- O=C[C@@H]1CC(=O)OC1=O: 0.000

## C11H19BClFN2O5

- CO[C@@]1(NC(C)=O)[C@@H](B(O)OC(N)=O)C[C@H](Cl)C[C@]1(C)F: 0.162
- CO[C@@]1(NC(C)=O)[C@H](B(O)OC(N)=O)C[C@@H](Cl)C[C@@]1(C)F: 0.033
- CO[C@@]1(NC(C)=O)[C@H](B(O)OC(N)=O)C[C@@H](Cl)C[C@]1(C)F: 0.000